# Electron affinities of radicals, calculated (gas phase, 298.15 K, ±3 kJ/mol)

radical: anion | electron affinity (kJ/mol)
[CH2]C(=O)NCCC(C)CF: [CH2-]C(=O)NCCC(C)CF | 162
[CH2]C(=O)NCC(CN)CCBr: [CH2-]C(=O)NCC(CN)CCBr | 177
[CH2]C(=O)NCCC(CS(C)(=O)=O)C1CC1: [CH2-]C(=O)NCCC(CS(C)(=O)=O)C1CC1 | 198
[CH2]C(=O)NCC(CCO)c1ccccc1: [CH2-]C(=O)NCC(CCO)c1ccccc1 | 200
[CH2]C(=O)OC(CCC(C)C)CC(F)(F)F: [CH2-]C(=O)OC(CCC(C)C)CC(F)(F)F | 203
CC(=O)OC([CH]C(N)=O)CCC=O: CC(=O)OC([CH-]C(N)=O)CCC=O | 214
CC(=O)OC(C[CH]C=O)CC(N)=O: CC(=O)OC(C[CH-]C=O)CC(N)=O | 216
CC(=O)NCC(C[CH]C(N)=O)c1ccccc1: CC(=O)NCC(C[CH-]C(N)=O)c1ccccc1 | 217
[CH2]C(=O)NCC(CCC(N)=O)S(C)(=O)=O: [CH2-]C(=O)NCC(CCC(N)=O)S(C)(=O)=O | 217
[CH2]C(=O)NCC(CCC(N)=O)c1ccccc1: [CH2-]C(=O)NCC(CCC(N)=O)c1ccccc1 | 220
CC(=O)NC[C](CCC(N)=O)S(C)(=O)=O: CC(=O)NC[C-](CCC(N)=O)S(C)(=O)=O | 240
CC(=O)NCC(C[CH]C(N)=O)S(C)(=O)=O: CC(=O)NCC(C[CH-]C(N)=O)S(C)(=O)=O | 243
[CH2]C(=O)OC(CCC=O)CC(N)=O: [CH2-]C(=O)OC(CCC=O)CC(N)=O | 244
CC(=O)NCCC([CH]S(C)(=O)=O)C1CC1: CC(=O)NCCC([CH-]S(C)(=O)=O)C1CC1 | 251
[CH2]S(=O)(=O)CC(CCNC(C)=O)C1CC1: [CH2-]S(=O)(=O)CC(CCNC(C)=O)C1CC1 | 253
[CH2]S(=O)(=O)C(CCC(N)=O)CNC(C)=O: [CH2-]S(=O)(=O)C(CCC(N)=O)CNC(C)=O | 261
CC(=O)[N]CCC(C)CF: CC(=O)[N-]CCC(C)CF | 276
CC(=O)[N]CC(CN)CCBr: CC(=O)[N-]CC(CN)CCBr | 292
CC(=O)[N]CCC(CS(C)(=O)=O)C1CC1: CC(=O)[N-]CCC(CS(C)(=O)=O)C1CC1 | 304
CC(=O)OC(CCC=O)CC([NH])=O: CC(=O)OC(CCC=O)CC([NH-])=O | 307
CC(=O)[N]CC(CCO)c1ccccc1: CC(=O)[N-]CC(CCO)c1ccccc1 | 313
CC(=O)[N]CC(CCC(N)=O)c1ccccc1: CC(=O)[N-]CC(CCC(N)=O)c1ccccc1 | 330
CC(=O)NCC(CCC([NH])=O)c1ccccc1: CC(=O)NCC(CCC([NH-])=O)c1ccccc1 | 350
CC(=O)NCC(CCC([NH])=O)S(C)(=O)=O: CC(=O)NCC(CCC([NH-])=O)S(C)(=O)=O | 360
CC(=O)[N]CC(CCC(N)=O)S(C)(=O)=O: CC(=O)[N-]CC(CCC(N)=O)S(C)(=O)=O | 370